Reaction thermochemistry, computed (gas phase, 298.15 K, from a machine-learned potential, ±0.03 eV)

reaction: type; reaction enthalpy (eV); Gibbs energy of reaction (eV); log10 K
- O=CC(=O)CCCCl -> C=CCC(=O)C=O + Cl (hydrogen chloride): reverse of the addition of hydrogen chloride to the C=C bond; 0.698; 0.214; -3.6
- CC(Cl)CC(=O)C=O -> C=CCC(=O)C=O + Cl (hydrogen chloride): reverse of the addition of hydrogen chloride to the C=C bond; 0.756; 0.275; -4.7
- CCCC(=O)C=O -> C=CCC(=O)C=O + [H][H] (hydrogen): reverse of the hydrogenation of the C=C bond; 1.357; 0.983; -16.6
- C=CCC(=O)C=NO + O (water) -> C=CCC(=O)C=O + NO (hydroxylamine): reverse of the oxime formation; 0.738; 0.664; -11.2
- CC#CC(=O)C(=O)O + CO (methanol) -> CC#CC(=O)C(=O)OC + O (water): reverse of the hydrolysis of the C(=O)-O bond; -0.130; -0.089; 1.5
- CC#CC(=NO)C(=O)OC + O (water) -> CC#CC(=O)C(=O)OC + NO (hydroxylamine): reverse of the oxime formation; 0.684; 0.609; -10.3
- CC#CC(=O)C(=O)OCCl + Cl (hydrogen chloride) -> CC#CC(=O)C(=O)OC + ClCl (chlorine): reverse of the chlorination of a saturated carbon; 1.182; 1.151; -19.5
- CC#CC(O)(C#N)C(=O)OC -> CC#CC(=O)C(=O)OC + C#N (hydrogen cyanide): reverse of the addition of hydrogen cyanide to the carbonyl group; 0.458; -0.023; 0.4
- CC#CC(=O)C(O)(C#N)c1ccncc1 -> CC#CC(=O)C(=O)c1ccncc1 + C#N (hydrogen cyanide): reverse of the addition of hydrogen cyanide to the carbonyl group; 0.635; 0.137; -2.3
- CC#CC(O)C(=O)c1ccncc1 -> CC#CC(=O)C(=O)c1ccncc1 + [H][H] (hydrogen): reverse of the hydrogenation of the C=O bond; 0.917; 0.526; -8.9
- CC#CC(=NC)C(=O)c1ccncc1 + O (water) -> CC#CC(=O)C(=O)c1ccncc1 + CN (methylamine): reverse of the imine formation with methylamine; 0.363; 0.312; -5.3
- CC#CC(=O)C(O)(OC)c1ccncc1 -> CC#CC(=O)C(=O)c1ccncc1 + CO (methanol): reverse of the addition of methanol to the carbonyl group; 0.631; 0.054; -0.9
- CC#CC(=O)C(O)O -> CC#CC(=O)C=O + O (water): reverse of the hydration of the carbonyl group; 0.443; -0.055; 0.9
- CC#CC(C=O)=NC + O (water) -> CC#CC(=O)C=O + CN (methylamine): reverse of the imine formation with methylamine; 0.430; 0.376; -6.4
- C#CC (propyne) + CC(=O)C=O -> CC#CC(=O)C=O + C (methane): reverse of the exchange of groups with methane; -0.050; -0.038; 0.6
- CC#CC(=O)C=NO + O (water) -> CC#CC(=O)C=O + NO (hydroxylamine): reverse of the oxime formation; 0.732; 0.659; -11.1
- CC(=O)C(=O)C(=O)C(O)CO -> CC(=O)C(=O)C(=O)C1CO1 + O (water): reverse of the opening of the epoxide with water; 1.044; 0.569; -9.6
- CC (ethane) + O=CC(=O)C(=O)C1CO1 -> CC(=O)C(=O)C(=O)C1CO1 + C (methane): reverse of the exchange of groups with methane; -0.516; -0.492; 8.3
- O=C(CCl)C(=O)C(=O)C1CO1 + Cl (hydrogen chloride) -> CC(=O)C(=O)C(=O)C1CO1 + ClCl (chlorine): reverse of the chlorination of a saturated carbon; 0.981; 0.949; -16.0
- COC(O)(C(C)=O)C(=O)C1CO1 -> CC(=O)C(=O)C(=O)C1CO1 + CO (methanol): reverse of the addition of methanol to the carbonyl group; 0.736; 0.154; -2.6
- CC(=O)C(=O)C(=O)Cc1cccc(Cl)c1 + Cl (hydrogen chloride) -> CC(=O)C(=O)C(=O)Cc1ccccc1 + ClCl (chlorine): reverse of the chlorination of the aromatic ring; 1.266; 1.232; -20.8
- CC(=O)C(=O)C(=O)Cc1ccc(Cl)cc1 + Cl (hydrogen chloride) -> CC(=O)C(=O)C(=O)Cc1ccccc1 + ClCl (chlorine): reverse of the chlorination of the aromatic ring; 1.265; 1.238; -20.9
- CC(O)(O)C(=O)C(=O)Cc1ccccc1 -> CC(=O)C(=O)C(=O)Cc1ccccc1 + O (water): reverse of the hydration of the carbonyl group; 0.444; -0.107; 1.8
- CC(=O)C(=O)C(=O)Cc1cccc([N+](=O)[O-])c1 + O (water) -> CC(=O)C(=O)C(=O)Cc1ccccc1 + O[N+](=O)[O-] (nitric acid): reverse of the nitration of the aromatic ring with nitric acid; 1.295; 1.219; -20.6